Computed enthalpies of isomers (isolated molecules, 298.15 K):

C4H4ClF3O (±0.19 kcal/mol)

isomer,enthalpy above the lowest of these (kcal/mol)
FC(F)(F)O/C=C\CCl,0.0
FC(F)(F)O/C=C/CCl,0.2

C7H10O3 (±0.5 kcal/mol)

isomer,enthalpy above the lowest of these (kcal/mol)
CC(=O)CC(=O)CCC=O,0.0
C=C[C@H]1C[C@@H](CO)OC1=O,3.4
C=CC(=O)CCC(=O)CO,11.6
CC(=O)CCC(=O)[C@H]1CO1,22.5
C=CC(=O)CC(=O)COC,27.1

C4H10FOP (±0.3 kcal/mol)

isomer,enthalpy above the lowest of these (kcal/mol)
CP(C)(=O)CCF,0.0
OCC[P@H]CCF,46.2

C5H13NO (±0.3 kcal/mol)

isomer,enthalpy above the lowest of these (kcal/mol)
CC(C)(O)CCN,0.0
CC(C)(N)CCO,1.6
CC(C)(CN)CO,3.6
C[C@H](O)CCCN,3.6
COCC(C)(C)N,12.5
COC(C)(C)CN,13.7